# Geometry (calculated, gas phase, Å, at the energy minimum)

## CO\C=C/C=C/C=C\[C@@H]1CO1, C9H12O2

Rotational constants (GHz): 5.482, 0.279, 0.271

23
CO\C=C/C=C/C=C\[C@@H]1CO1 C9H12O2
H 4.4180 -3.2512 -0.6677
O -3.1837 1.8532 -0.0710
C 1.0579 -0.7719 1.2276
H -4.9000 2.6045 0.6769
C 0.5091 -0.1778 0.0279
H -5.0671 1.8858 -0.9392
C 4.0519 -2.8472 0.2676
H -4.2862 3.4758 -0.7429
H 2.9793 -1.2170 -0.7127
C -0.6818 0.4564 0.0125
H 1.0756 -0.2396 -0.8938
C 2.2298 -1.4226 1.3393
C -2.4296 1.7045 -1.1866
H 3.9572 -3.5496 1.0868
C 3.1902 -1.6608 0.2516
O 4.5779 -1.5732 0.6255
H -0.7091 0.9999 -2.1000
H -2.8280 2.1445 -2.0934
H -1.2560 0.5244 0.9292
H 0.4489 -0.6760 2.1194
C -1.2523 1.0605 -1.1672
C -4.4296 2.4919 -0.2939
H 2.5275 -1.8142 2.3042

## CO/C=C/C=C/C=C/C=O, C8H10O2

Rotational constants (GHz): 7.387, 0.331, 0.318

20
CO/C=C/C=C/C=C/C=O C8H10O2
H 1.5820 0.5888 0.8916
C -0.3179 -0.8715 -0.3908
H -0.3523 2.9847 0.7089
C 0.6831 1.1361 0.6442
H 0.5693 -1.4514 -0.1600
C -0.3737 0.4306 -0.0362
H -1.2703 0.9937 -0.2765
H 2.4833 1.7989 2.6495
H 3.1897 2.2551 1.0790
C -1.3955 -1.5343 -1.0723
C -2.5255 -3.4335 -2.1435
O -3.5459 -2.8415 -2.4334
O 1.4334 3.2309 1.5825
C 2.6583 2.6235 1.9575
C -1.3834 -2.8295 -1.4464
H -0.5276 -3.4617 -1.2438
C 0.5474 2.4379 0.9573
H -2.2826 -0.9541 -1.3053
H -2.4138 -4.4988 -2.4066
H 3.2421 3.3961 2.4444

## CO/C=C/C=C/C=C\C=O, C8H10O2

Rotational constants (GHz): 4.708, 0.356, 0.332

20
CO/C=C/C=C/C=C\C=O C8H10O2
H -3.3201 -1.6644 -0.8263
C 2.4596 0.6638 0.2344
C -1.8225 -1.3621 1.3389
H -1.5327 -0.2446 -0.4380
H 2.0259 1.8950 -2.1682
O 3.8735 2.6348 -2.4161
C 3.3487 1.3721 -0.4978
C 1.0777 0.3952 -0.0820
H -1.3879 -1.7480 2.2513
C -3.7908 -1.2651 0.0730
H 2.8084 0.2414 1.1712
H 0.6554 0.7852 -0.9991
H -3.7926 -0.1752 0.0294
C 3.0510 2.0058 -1.7799
H -4.8073 -1.6328 0.1519
C -1.0977 -0.6294 0.4737
H 4.3628 1.5008 -0.1442
H 0.7136 -0.7229 1.6568
C 0.2885 -0.3320 0.7370
O -3.1136 -1.7175 1.2339

## CO/C=C/C=C\C=C\CN, C8H13NO

Rotational constants (GHz): 2.879, 0.401, 0.360

23
CO/C=C/C=C\C=C\CN C8H13NO
H 0.2506 -2.4770 1.1995
H 3.0530 0.9300 2.6876
H 1.5219 -1.1168 2.7789
H -2.0386 1.5170 -2.6537
H -0.5395 1.1224 -3.5299
H 1.9351 2.1469 4.3505
C -1.6284 1.0539 -3.5528
H -0.6000 0.2221 -1.4075
C -1.6627 -1.1086 -2.6507
H 0.4935 1.4973 3.9656
C -0.9453 -0.7894 -1.5600
C 0.0885 -1.6190 0.5582
H 0.5155 0.5173 0.4022
H 1.7534 1.8246 1.9041
O -2.0432 -0.2953 -3.6568
C 0.6640 -0.3678 1.0117
C 1.9670 1.0314 2.6299
C 1.3724 -0.2493 2.1443
H -0.9966 -2.7976 -0.7791
N 1.4887 1.3174 3.9838
H -2.0104 1.5581 -4.4333
H -2.0156 -2.1172 -2.8187
C -0.6233 -1.8006 -0.5738